## Calculated reaction thermochemistry (gas phase, 298.15 K, machine-learned potential, ±3 kJ/mol)

reaction	type	heat of reaction (kJ/mol)	Gibbs energy of reaction (kJ/mol)
C#N (hydrogen cyanide) + CCOS(=O)(=O)OC -> COS(=O)(=O)OCC#N + C (methane)	reverse of the exchange of groups with methane	-5.4	-3.0
CO (methanol) + N#CCOS(=O)(=O)O -> COS(=O)(=O)OCC#N + O (water)	reverse of the hydrolysis of the sulfonate or sulfate	-27.0	-23.2
COS(=O)(=O)OC(Cl)C(C)(C)C + Cl (hydrogen chloride) -> COS(=O)(=O)OCC(C)(C)C + ClCl (chlorine)	reverse of the chlorination of a saturated carbon	125.0	120.8
CC(C)(C)COS(=O)(=O)OCCl + Cl (hydrogen chloride) -> COS(=O)(=O)OCC(C)(C)C + ClCl (chlorine)	reverse of the chlorination of a saturated carbon	116.5	112.1
COS(=O)(=O)OCC(C)O -> COS(=O)(=O)OCC(C)=O + [H][H] (hydrogen)	reverse of the hydrogenation of the C=O bond	71.3	33.9
CC(=O)CO + COS(=O)(=O)O -> COS(=O)(=O)OCC(C)=O + O (water)	reverse of the hydrolysis of the sulfonate or sulfate	-3.9	4.1
COS(=O)(=O)O + OCC1CC1 (hydroxymethylcyclopropane) -> COS(=O)(=O)OCC1CC1 + O (water)	reverse of the hydrolysis of the sulfonate or sulfate	-22.8	-15.1
COS(=O)(=O)OCC(C)C -> COS(=O)(=O)OCC1CC1 + [H][H] (hydrogen)	reverse of the opening of the three-membered ring with hydrogen	160.1	127.7
CO (methanol) + O=S(=O)(O)OCC1CCC1 -> COS(=O)(=O)OCC1CCC1 + O (water)	reverse of the hydrolysis of the sulfonate or sulfate	-23.5	-18.4
COS(=O)(=O)O + OCC1CCC1 (hydroxymethylcyclobutane) -> COS(=O)(=O)OCC1CCC1 + O (water)	reverse of the hydrolysis of the sulfonate or sulfate	-26.0	-18.5
CO (methanol) + N#CCCOS(=O)(=O)O -> COS(=O)(=O)OCCC#N + O (water)	reverse of the hydrolysis of the sulfonate or sulfate	-24.2	-21.0
COS(=O)(=O)OCCC(N)=O -> COS(=O)(=O)OCCC#N + O (water)	reverse of the addition of water to the C≡N bond	85.1	37.3
COS(=O)(=O)OC(Cl)CC(=O)O + Cl (hydrogen chloride) -> COS(=O)(=O)OCCC(=O)O + ClCl (chlorine)	reverse of the chlorination of a saturated carbon	111.2	109.1
CO (methanol) + O=C(O)CCOS(=O)(=O)O -> COS(=O)(=O)OCCC(=O)O + O (water)	reverse of the hydrolysis of the sulfonate or sulfate	-16.5	-17.0
COS(=O)(=O)O + OCCF -> COS(=O)(=O)OCCF + O (water)	reverse of the hydrolysis of the sulfonate or sulfate	-15.6	-9.1
CCF + COS(=O)(=O)OC (dimethyl sulfate) -> COS(=O)(=O)OCCF + C (methane)	reverse of the exchange of groups with methane	-15.6	-7.1